## Computed conformers (gas phase, atoms numbered as in the SMILES, hydrogens last, machine-learned potential, ±0.4 kJ/mol)

### CC(=O)c1cc(Br)ccn1

conformer,shape,ΔE (kJ/mol)
1,C1-C2-C4-C5 180°,0.0
2,C1-C2-C4-C5 0°,23.9

### C(=C\[C@@H]1CCSC1)/C1CCCCCC1

conformer,shape,ΔE (kJ/mol)
1,C1-C2-C3-C4 -121°; C2-C1-C8-C9 114°,0.0
2,C1-C2-C3-C4 -1°; C2-C1-C8-C9 116°,3.1
3,C1-C2-C3-C4 -123°; C2-C1-C8-C9 0°,3.3
4,C1-C2-C3-C4 -5°; C2-C1-C8-C9 -7°,5.9
5,C1-C2-C3-C4 63°; C2-C1-C8-C9 114°,9.4

### CC(=O)CNS(=O)(=O)c1cccc(CO)c1

conformer,shape,ΔE (kJ/mol)
1,C1-C2-C4-N5 169°; C2-C4-N5-S6 -97°; C4-N5-S6-O7 -52°; N5-S6-C9-C10 88°; C12-C13-C14-O15 -102°,0.0
2,C1-C2-C4-N5 -167°; C2-C4-N5-S6 98°; C4-N5-S6-O7 -172°; N5-S6-C9-C10 98°; C12-C13-C14-O15 40°,2.7
3,C1-C2-C4-N5 165°; C2-C4-N5-S6 -99°; C4-N5-S6-O7 -57°; N5-S6-C9-C10 80°; C12-C13-C14-O15 -27°,6.0
4,C1-C2-C4-N5 -167°; C2-C4-N5-S6 98°; C4-N5-S6-O7 55°; N5-S6-C9-C10 96°; C12-C13-C14-O15 170°,7.5

### CN(CBr)C(=O)CF

conformer,shape,ΔE (kJ/mol)
1,C1-N2-C3-Br4 -76°; C1-N2-C5-O6 -4°; N2-C5-C7-F8 49°,0.0
2,C1-N2-C3-Br4 76°; C1-N2-C5-O6 -166°; N2-C5-C7-F8 41°,4.0
3,C1-N2-C3-Br4 71°; C1-N2-C5-O6 8°; N2-C5-C7-F8 50°,7.4
4,C1-N2-C3-Br4 -69°; C1-N2-C5-O6 167°; N2-C5-C7-F8 -178°,8.9